**Electron affinities of radicals, computed (isolated molecules, 298.15 K, from a machine-learned potential, ±2 kJ/mol)**

radical	anion	electron affinity (kJ/mol)
[NH]N1CCC(N)CC1=O	[NH-]N1CCC(N)CC1=O	88
[NH]C1CCN(N)C(=O)C1	[NH-]C1CCN(N)C(=O)C1	133
O=C(O)[C]1C2C(CF)C12	O=C(O)[C-]1C2C(CF)C12	147
[CH2]C(=O)NCCCCCC(C)C	[CH2-]C(=O)NCCCCCC(C)C	161
NC1[CH]C(=O)N(N)CC1	NC1[CH-]C(=O)N(N)CC1	171
CS(=O)(=O)C1CCC(NS(=O)(=O)[C]2NCCCS2)SC1	CS(=O)(=O)C1CCC(NS(=O)(=O)[C-]2NCCCS2)SC1	188
CSCC#C[CH]C=O	CSCC#C[CH-]C=O	219
CS(=O)(=O)[C]1CCC(NS(=O)(=O)C2NCCCS2)SC1	CS(=O)(=O)[C-]1CCC(NS(=O)(=O)C2NCCCS2)SC1	241
[CH2]S(=O)(=O)C1CCC(NS(=O)(=O)C2NCCCS2)SC1	[CH2-]S(=O)(=O)C1CCC(NS(=O)(=O)C2NCCCS2)SC1	262
CC(=O)[N]CCCCCC(C)C	CC(=O)[N-]CCCCCC(C)C	264
[O]C(=O)C1C2C(CF)C12	O=C([O-])C1C2C(CF)C12	355
CS(=O)(=O)C1CCC([N]S(=O)(=O)C2NCCCS2)SC1	CS(=O)(=O)C1CCC([N-]S(=O)(=O)C2NCCCS2)SC1	365
[O]C(=O)c1csc(F)n1	O=C([O-])c1csc(F)n1	371